Calculated conformers (isolated molecules, atoms numbered as in the SMILES, hydrogens last, ±0.1 kcal/mol)

**CN(C=O)CCCl**

| conformer | shape | energy above the lowest (kcal/mol) |
| --- | --- | --- |
| 1 | C1-N2-C3-O4 180°; C1-N2-C5-C6 105°; N2-C5-C6-Cl7 -64° | 0.00 |
| 2 | C1-N2-C3-O4 -176°; C1-N2-C5-C6 92°; N2-C5-C6-Cl7 -176° | 0.97 |
| 3 | C1-N2-C3-O4 4°; C1-N2-C5-C6 64°; N2-C5-C6-Cl7 62° | 1.09 |
| 4 | C1-N2-C3-O4 2°; C1-N2-C5-C6 -83°; N2-C5-C6-Cl7 70° | 2.33 |

**CC(=O)[C@@H]1C[C@@H]2CCC[C@@H](OC3(B(O)O)CC3)[C@@]21C**

| conformer | shape | energy above the lowest (kcal/mol) |
| --- | --- | --- |
| 1 | C1-C2-C4-C5 -166°; C9-C10-O11-C12 -57°; C10-O11-C12-B13 -60°; O11-C12-B13-O14 163°; C12-B13-O14-H34 174°; hydrogen bond O15-H···O3 1.82 Å | 0.00 |
| 2 | C1-C2-C4-C5 175°; C9-C10-O11-C12 -64°; C10-O11-C12-B13 -63°; O11-C12-B13-O14 -10°; C12-B13-O14-H34 180° | 6.50 |
| 3 | C1-C2-C4-C5 -165°; C9-C10-O11-C12 -63°; C10-O11-C12-B13 92°; O11-C12-B13-O14 -172°; C12-B13-O14-H34 -175° | 7.45 |
| 4 | C1-C2-C4-C5 -7°; C9-C10-O11-C12 -68°; C10-O11-C12-B13 90°; O11-C12-B13-O14 9°; C12-B13-O14-H34 177°; C5 on C6 axial; O11 on C10 equatorial; C19 on C18 axial; C4 on C18 axial | 8.88 |
| 5 | C1-C2-C4-C5 -168°; C9-C10-O11-C12 -76°; C10-O11-C12-B13 -61°; O11-C12-B13-O14 70°; C12-B13-O14-H34 -169° | 9.66 |

**CC(=O)[C@@H]1C[C@@H]2CCC[C@@H](OC3(B(O)O)CC3)[C@]21C**

| conformer | shape | energy above the lowest (kcal/mol) |
| --- | --- | --- |
| 1 | C1-C2-C4-C5 -23°; C9-C10-O11-C12 -91°; C10-O11-C12-B13 -70°; O11-C12-B13-O14 170°; C12-B13-O14-H34 176°; hydrogen bond O15-H···O3 1.89 Å | 0.00 |
| 2 | C1-C2-C4-C5 -24°; C9-C10-O11-C12 -115°; C10-O11-C12-B13 82°; O11-C12-B13-O14 1°; C12-B13-O14-H34 179°; C5 on C6 equatorial; O11 on C10 axial; C19 on C18 axial; C4 on C18 equatorial | 3.52 |
| 3 | C1-C2-C4-C5 -41°; C9-C10-O11-C12 -116°; C10-O11-C12-B13 80°; O11-C12-B13-O14 176°; C12-B13-O14-H34 -180° | 9.27 |
| 4 | C1-C2-C4-C5 -48°; C9-C10-O11-C12 -135°; C10-O11-C12-B13 -62°; O11-C12-B13-O14 -91°; C12-B13-O14-H34 175°; hydrogen bond O15-H···O3 2.08 Å | 9.39 |

**CSCOCOCC=O**

| conformer | shape | energy above the lowest (kcal/mol) |
| --- | --- | --- |
| 1 | C1-S2-C3-O4 -100°; S2-C3-O4-C5 54°; C3-O4-C5-O6 67°; O4-C5-O6-C7 67°; C5-O6-C7-C8 -103° | 0.00 |
| 2 | C1-S2-C3-O4 66°; S2-C3-O4-C5 172°; C3-O4-C5-O6 -74°; O4-C5-O6-C7 -69°; C5-O6-C7-C8 79° | 0.56 |
| 3 | C1-S2-C3-O4 -66°; S2-C3-O4-C5 180°; C3-O4-C5-O6 68°; O4-C5-O6-C7 64°; C5-O6-C7-C8 174° | 0.73 |
| 4 | C1-S2-C3-O4 67°; S2-C3-O4-C5 177°; C3-O4-C5-O6 -68°; O4-C5-O6-C7 -67°; C5-O6-C7-C8 -80° | 1.27 |
| 5 | C1-S2-C3-O4 63°; S2-C3-O4-C5 71°; C3-O4-C5-O6 175°; O4-C5-O6-C7 -67°; C5-O6-C7-C8 -75° | 1.64 |

**C#C[C@@H]1CCCNC[C@@H]2CCC[C@@H](CCC(F)F)C[C@H]21**

| conformer | shape | energy above the lowest (kcal/mol) |
| --- | --- | --- |
| 1 | C12-C13-C14-C15 -172°; C13-C14-C15-C16 175°; C14-C15-C16-F17 63° | 0.00 |
| 2 | C12-C13-C14-C15 -59°; C13-C14-C15-C16 -173°; C14-C15-C16-F17 179° | 0.07 |
| 3 | C12-C13-C14-C15 -176°; C13-C14-C15-C16 59°; C14-C15-C16-F17 58° | 0.29 |
| 4 | C12-C13-C14-C15 -176°; C13-C14-C15-C16 66°; C14-C15-C16-F17 -70° | 1.29 |
| 5 | C12-C13-C14-C15 -164°; C13-C14-C15-C16 179°; C14-C15-C16-F17 59° | 2.04 |

**C#C[C@@H]1CCCNC[C@@H]2CCC[C@H](CCC(F)F)C[C@H]21**

| conformer | shape | energy above the lowest (kcal/mol) |
| --- | --- | --- |
| 1 | C12-C13-C14-C15 173°; C13-C14-C15-C16 -177°; C14-C15-C16-F17 -178° | 0.00 |
| 2 | C12-C13-C14-C15 57°; C13-C14-C15-C16 58°; C14-C15-C16-F17 176° | 0.68 |
| 3 | C12-C13-C14-C15 57°; C13-C14-C15-C16 62°; C14-C15-C16-F17 48° | 1.46 |
| 4 | C12-C13-C14-C15 -63°; C13-C14-C15-C16 -177°; C14-C15-C16-F17 -64° | 1.82 |
| 5 | C12-C13-C14-C15 68°; C13-C14-C15-C16 173°; C14-C15-C16-F17 58° | 1.89 |